## Bond dissociation enthalpies of COC(=O)NC(=O)NCF (calculated, isolated molecules, 298.15 K, ±0.02 eV)

bond: radicals formed; bond dissociation enthalpy (eV)
C-O: [CH3] (methyl radical) + [O]C(=O)NC(=O)NCF; 3.985
C-O: C[O] (methoxy radical) + O=[C]NC(=O)NCF; 4.430
C-N: CO[C]=O + [NH]C(=O)NCF; 4.679
C-N: COC([NH])=O + O=[C]NCF; 4.587
C-N: COC(=O)N[C]=O + [NH]CF; 4.397
C-N: COC(=O)NC([NH])=O + [CH2]F; 4.537
C-F: [CH2]NC(=O)NC(=O)OC + [F] (fluorine atom); 4.746
C-H: [CH2]OC(=O)NC(=O)NCF + [H] (hydrogen atom); 4.346
N-H: COC(=O)[N]C(=O)NCF + [H] (hydrogen atom); 5.112
N-H: COC(=O)NC(=O)[N]CF + [H] (hydrogen atom); 4.991
C-H: COC(=O)NC(=O)N[CH]F + [H] (hydrogen atom); 4.310